## Calculated proton affinities (gas phase, 298.15 K, ±0.5 kcal/mol)

### NC(=O)CNC(=O)NCC1CC1

| ion formed | atom | proton affinity (kcal/mol) |
| --- | --- | --- |
| NC(=O)CNC(=[OH+])NCC1CC1 | O | 228.8 |

### NC(=O)CNC(=O)NCCl

| ion formed | atom | proton affinity (kcal/mol) |
| --- | --- | --- |
| NC(=O)CNC(=[OH+])NCCl | O | 222.0 |

### NC(=O)CNC(=O)NC[N+](=O)[O-]

| ion formed | atom | proton affinity (kcal/mol) |
| --- | --- | --- |
| NC(=O)CNC(=[OH+])NC[N+](=O)[O-] | O | 216.3 |
| NC(=[OH+])CNC(=O)NC[N+](=O)[O-] | O | 216.2 |